Conformers, calculated (isolated molecules, atoms numbered as in the SMILES, hydrogens last, machine-learned potential, ±0.1 kcal/mol):

**F[C@H]1CCC[C@H](S[C@]23CCC[C@H]2SCNC3)CC1**

conformer	shape	ΔE (kcal/mol)
1	C5-C6-S7-C8 138°; C6-S7-C8-C9 176°; S7 on C8 axial; C9 on C8 equatorial; C11 on C12 axial	0.00
2	C5-C6-S7-C8 143°; C6-S7-C8-C9 -57°; S7 on C8 axial; C9 on C8 equatorial; C11 on C12 axial	0.11
3	C5-C6-S7-C8 102°; C6-S7-C8-C9 -174°; S7 on C8 axial; C9 on C8 equatorial; C11 on C12 axial	0.59
4	C5-C6-S7-C8 153°; C6-S7-C8-C9 -165°	1.94
5	C5-C6-S7-C8 -54°; C6-S7-C8-C9 -42°; S7 on C8 axial; C9 on C8 equatorial; C11 on C12 axial	2.12

**F[C@H]1CCC[C@H](S[C@]23CCC[C@@H]2SCNC3)CC1**

conformer	shape	ΔE (kcal/mol)
1	C5-C6-S7-C8 99°; C6-S7-C8-C9 -54°; S7 on C8 axial; C9 on C8 equatorial; C11 on C12 equatorial	0.00
2	C5-C6-S7-C8 108°; C6-S7-C8-C9 -57°; S7 on C8 axial; C9 on C8 equatorial; C11 on C12 equatorial	0.18
3	C5-C6-S7-C8 172°; C6-S7-C8-C9 -42°; S7 on C8 axial; C9 on C8 equatorial; C11 on C12 equatorial	0.29
4	C5-C6-S7-C8 174°; C6-S7-C8-C9 -32°; S7 on C8 axial; C9 on C8 equatorial; C11 on C12 equatorial	0.99
5	C5-C6-S7-C8 172°; C6-S7-C8-C9 -38°; S7 on C8 axial; C9 on C8 equatorial; C11 on C12 equatorial	3.11

**F[C@H]1CCC[C@@H](S[C@]23CCC[C@H]2SCNC3)CC1**

conformer	shape	ΔE (kcal/mol)
1	C5-C6-S7-C8 -138°; C6-S7-C8-C9 -54°; S7 on C8 axial; C9 on C8 equatorial; C11 on C12 axial	0.00
2	C5-C6-S7-C8 -135°; C6-S7-C8-C9 -53°; S7 on C8 axial; C9 on C8 equatorial; C11 on C12 axial	0.01
3	C5-C6-S7-C8 -140°; C6-S7-C8-C9 70°; S7 on C8 axial; C9 on C8 equatorial; C11 on C12 axial	0.08
4	C5-C6-S7-C8 -168°; C6-S7-C8-C9 -84°	1.66
5	C5-C6-S7-C8 -114°; C6-S7-C8-C9 171°	1.92